Conformers of C=C[C@@H]1[C@](C=C)(/N=C\CCOc2nnc[nH]2)C[C@@]1(OC)S(C)(=O)=O (computed, gas phase, atoms numbered as in the SMILES, hydrogens last, ±0.1 kcal/mol):

conformer: shape | relative energy (kcal/mol)
1: C1-C2-C3-C4 -125°; C3-C4-C5-C6 107°; C3-C4-N7-C8 -163°; N7-C8-C9-C10 124°; C8-C9-C10-O11 175° | 0.00
2: C1-C2-C3-C4 -126°; C3-C4-C5-C6 -151°; C3-C4-N7-C8 78°; N7-C8-C9-C10 -135°; C8-C9-C10-O11 -67° | 0.70
3: C1-C2-C3-C4 -126°; C3-C4-C5-C6 -151°; C3-C4-N7-C8 77°; N7-C8-C9-C10 -135°; C8-C9-C10-O11 -175° | 0.76
4: C1-C2-C3-C4 -123°; C3-C4-C5-C6 36°; C3-C4-N7-C8 83°; N7-C8-C9-C10 -133°; C8-C9-C10-O11 -66° | 0.85
5: C1-C2-C3-C4 -131°; C3-C4-C5-C6 -148°; C3-C4-N7-C8 68°; N7-C8-C9-C10 124°; C8-C9-C10-O11 62° | 1.55